## Geometry (calculated, isolated molecules, Å, at the energy minimum)

### CC(C)[C@H]1NC[C@H]2NC[C@@H]([N+](=O)[O-])CC[C@@]21Oc1ccccc1, C17H25N3O3

48
CC(C)[C@H]1NC[C@H]2NC[C@@H]([N+](=O)[O-])CC[C@@]21Oc1ccccc1 C17H25N3O3
H 1.8400 1.6119 2.7427
C -1.4520 -1.8699 -0.3698
H -2.4998 1.4267 -3.9653
H -0.4638 -1.1345 2.1391
C -1.1825 1.0276 -2.2980
N -2.2903 1.0969 -0.0833
H 0.3128 2.4213 -3.0292
C -1.9885 0.7430 1.3055
H 1.0685 2.6491 0.3512
C 1.3445 1.6706 -0.0467
H 2.9041 0.2106 0.2431
H -2.4421 1.4356 2.0145
H 1.8555 -2.5870 -0.2973
C 1.4436 -0.5021 2.4134
H 1.7830 -1.2449 1.6880
H 3.3317 1.8552 0.6967
H -1.4986 -5.2538 -0.0234
N 3.6000 0.5514 2.8343
H -2.9678 1.8403 -0.1398
C 0.2776 -4.0473 -0.1496
H -2.1266 -1.0336 -0.4874
O 4.2217 -0.4445 2.4957
H 1.6650 1.8269 -1.0751
H 0.9565 -4.8849 -0.0748
H -0.1082 1.1415 -4.1611
C -1.0626 1.4346 -0.8270
H -2.2909 2.7965 -2.8775
C 0.7891 -2.7630 -0.2701
C -2.3984 1.7094 -2.9180
C 2.2574 0.7708 2.1940
C -1.0985 -4.2554 -0.1225
O 3.9924 1.3878 3.6330
C -1.9505 -3.1648 -0.2362
O 0.5539 -0.4624 -0.5317
H -0.1894 1.7299 1.8470
C 2.5329 1.1116 0.7293
H -3.3177 1.4317 -2.4056
C 0.0908 0.7938 -0.0231
C -0.4658 0.7581 1.4301
N 0.0039 -0.2602 2.3409
H -0.8847 2.5206 -0.8062
H -1.3393 -0.0522 -2.3306
C 0.0658 1.3598 -3.1077
H 0.9241 0.7753 -2.7842
H 1.6682 -0.8897 3.4080
H -2.3695 -0.2552 1.5364
H -3.0215 -3.3137 -0.2341
C -0.0741 -1.6698 -0.3673

Rotational constants (GHz): 0.351, 0.217, 0.169

### CC(C)[C@H]1NCC[C@@H]1S(=O)(=O)N[C@H]1CCCS1, C11H22N2O2S2

39
CC(C)[C@H]1NCC[C@@H]1S(=O)(=O)N[C@H]1CCCS1 C11H22N2O2S2
H 2.0707 -0.4762 -1.0967
C -0.7194 2.5125 -1.3301
C -0.4541 1.1181 -1.8914
C 0.4705 -3.0732 3.5003
H 0.4339 -3.6799 4.4043
H 0.2229 -0.8995 -3.4812
C 0.5411 3.1989 -0.8107
H 0.5293 -3.7521 2.6471
H -1.3819 0.7524 -2.3406
H 0.3574 0.5658 0.0823
H 1.3521 1.6472 -2.6481
H -0.2705 -2.5991 0.6123
H 2.5994 -2.6404 3.2240
O -2.3538 -0.0148 0.2307
C 0.9933 -0.3147 -2.9781
H -1.6739 -2.7124 3.2071
C 1.6762 -2.1440 3.5113
H 1.1064 2.5738 -0.1177
C 0.0032 0.0731 -0.8236
N 0.5632 1.0819 -2.9432
H -1.4048 2.3678 -0.4914
C 1.1012 -0.7528 -1.5106
C -1.4098 3.3855 -2.3718
H -1.6294 4.3716 -1.9627
O -1.7091 -1.8156 -1.3681
S -1.3816 -0.9119 -0.3115
H -1.0570 -0.3158 2.2759
C -0.7460 -2.1684 3.3702
H -2.3478 2.9365 -2.6969
H 0.2752 4.1138 -0.2827
H 1.2040 3.4855 -1.6292
C -0.4840 -1.2352 2.1903
H -0.7746 3.5108 -3.2483
H 1.8085 -1.6871 4.4904
N -0.8719 -1.8521 0.9327
S 1.3096 -0.8373 2.2918
H 0.9742 -1.8266 -1.3806
H 1.9247 -0.4204 -3.5296
H -0.8472 -1.5657 4.2741

Rotational constants (GHz): 0.668, 0.238, 0.227

### CC(C)[C@H]1NCC[C@@H]1S(=O)(=O)N[C@@H]1CCCS1, C11H22N2O2S2

39
CC(C)[C@H]1NCC[C@@H]1S(=O)(=O)N[C@@H]1CCCS1 C11H22N2O2S2
C 1.2337 1.7224 1.5938
N 2.1031 2.4506 -0.6264
H 2.0045 3.7492 1.5714
C 0.1011 0.9517 2.2655
C -2.2876 -2.5650 -1.3749
H 1.7680 2.5755 -1.5747
C 2.9167 0.2063 -0.9156
H -2.5999 -4.1142 0.0842
C 1.4647 0.1530 -0.3963
H -1.5486 -3.1170 -1.9524
C -4.0035 -2.5027 0.3442
H 2.9541 -0.0314 -1.9779
H -3.8531 -4.0640 -1.1569
H 3.8538 1.7644 0.2796
H -1.7627 0.1894 -1.4570
C -1.5905 -1.6201 -0.4009
H 0.1004 -0.1102 2.0193
H 0.1299 1.8921 -0.2275
N -1.0866 -0.3870 -0.9755
H 1.2512 3.2666 3.1038
H -4.4160 -2.9934 1.2219
H 0.2524 3.6404 1.6984
O 0.3133 0.6935 -2.6750
O 0.7543 -1.6851 -2.0872
S 0.3807 -0.3575 -1.7031
C -3.1983 -3.4490 -0.5404
S -2.8303 -1.2195 0.8895
H -2.8847 -1.9657 -2.0673
H -0.7461 -2.1218 0.0698
C 3.3365 1.6685 -0.6758
H 3.5480 -0.5123 -0.3978
C 1.1915 3.1839 2.0185
H -4.8142 -2.0378 -0.2143
H 0.1747 1.0363 3.3492
H 2.1884 1.2924 1.9177
H 3.9969 2.0502 -1.4504
H 1.3312 -0.5883 0.3903
C 1.1382 1.5970 0.0677
H -0.8656 1.3587 1.9625

Rotational constants (GHz): 0.648, 0.257, 0.202

### CC(C)[C@H]1NCC[C@H]2NCC[C@]21S(=O)(=O)c1nn[nH]n1, C11H20N6O2S

40
CC(C)[C@H]1NCC[C@H]2NCC[C@]21S(=O)(=O)c1nn[nH]n1 C11H20N6O2S
H -1.8098 -3.7039 -0.4517
N 0.9068 -1.0979 -1.7271
O 1.0676 -0.2836 2.4730
H -0.2624 -2.5021 1.1199
C 1.9637 -0.1294 -1.9779
C 0.8239 1.3609 -0.2542
H 1.1901 -2.0091 -2.0585
N -0.3990 3.5706 3.2132
H -1.4958 -0.0452 -1.4522
H -0.0302 4.4098 3.6279
H 0.2349 3.3037 -0.5856
H -1.3635 -2.5620 -1.7201
S -0.2144 0.0508 1.9313
N 0.3411 2.5061 2.9792
H 1.8170 -3.5394 0.1614
H -1.4273 2.2292 -1.8298
H -2.1933 -2.0013 -0.2623
C -1.3821 2.0190 -0.7576
H 0.9263 -3.8644 -1.3340
C -1.4463 -2.6937 -0.6409
N -1.6807 3.4441 2.9077
H 0.4054 -4.5958 0.1674
N -1.8120 2.2343 2.4375
C 1.4041 1.2434 -1.6702
H -2.2188 2.5222 -0.2766
H 2.8526 -0.3254 -1.3598
C -0.5750 1.6917 2.4808
H 2.2618 -0.1874 -3.0241
C -0.0584 0.1475 0.1210
H 1.6334 1.4814 0.4709
H 1.5681 -1.2093 0.2662
H -2.2423 0.2083 0.1274
C -0.0970 -2.5020 0.0433
C -1.4145 0.4985 -0.5142
H 0.6078 1.4463 -2.3887
C 0.8225 -3.6856 -0.2616
N -0.1235 2.4678 -0.1430
C 0.6248 -1.1877 -0.2993
H 2.1675 2.0138 -1.7941
O -1.3729 -0.7243 2.2554

Rotational constants (GHz): 0.578, 0.277, 0.237